Distorted molecules, computed positions (Å), relaxed positions (Å), forces (kJ/mol/Å, ±0.9) and work on the way back, half of force times distance (kJ/mol). Atoms in the order of the SMILES, hydrogens last

# CN(C)C(=O)Cc1ccc(Cl)cc1

atom x y z x0 y0 z0 Fx Fy Fz work
C1 -1.787 -2.498 0.867 -1.900 -2.569 0.883 -667.1 180.3 -161.3 30.0
N2 -1.524 -1.131 0.328 -1.665 -1.219 0.411 -282.0 -655.9 335.2 62.7
C3 -1.652 -0.216 1.333 -1.581 -0.211 1.446 518.4 226.9 144.7 27.1
C4 -1.447 -1.153 -0.965 -1.284 -1.037 -0.882 205.0 1166.1 419.2 101.7
O5 -1.022 -1.935 -1.647 -1.206 -1.966 -1.675 151.0 -748.4 -613.0 6.3
C6 -1.006 0.389 -1.146 -0.930 0.371 -1.327 1105.0 -955.4 -915.2 133.4
C7 0.510 0.973 -0.804 0.441 0.788 -0.849 -180.4 -1533.2 -299.9 154.8
C8 1.728 -0.054 -0.724 1.513 -0.104 -0.914 -385.0 -209.0 -312.5 76.3
C9 3.042 0.255 -0.395 2.780 0.271 -0.485 -946.4 56.8 -152.1 131.3
C10 2.841 1.528 0.006 2.976 1.553 0.010 686.8 62.2 136.7 47.4
Cl11 4.440 1.942 0.502 4.553 2.029 0.545 178.5 208.7 113.3 21.6
C12 1.895 2.410 -0.024 1.929 2.460 0.081 227.9 716.2 316.2 38.4
C13 0.637 2.077 -0.337 0.666 2.067 -0.347 179.7 746.6 235.1 -2.3
H14 -2.017 -3.199 0.040 -2.050 -3.217 0.028 29.9 52.1 58.6 -1.3
H15 -2.801 -2.404 1.571 -2.783 -2.580 1.521 225.5 -34.4 -179.8 9.6
H16 -1.125 -2.861 1.477 -1.047 -2.932 1.462 409.8 -170.6 306.1 19.7
H17 -0.678 -0.267 1.973 -0.706 -0.373 2.080 -66.5 -15.4 -97.2 -3.5
H18 -1.590 0.814 1.171 -1.514 0.784 1.023 -41.4 137.7 -129.6 6.0
H19 -2.233 -0.331 2.139 -2.473 -0.261 2.070 -349.6 -127.0 196.7 30.7
H20 -0.980 0.484 -2.384 -0.952 0.340 -2.416 3.7 -38.0 248.5 -1.2
H21 -1.535 1.050 -1.013 -1.675 1.098 -1.001 -981.2 1136.2 345.8 98.0
H22 1.401 -1.072 -1.217 1.353 -1.101 -1.305 76.5 176.2 120.8 -9.7
H23 3.698 -0.470 -0.371 3.608 -0.419 -0.534 376.8 -255.6 31.9 -26.1
H24 2.271 3.685 0.443 2.101 3.454 0.467 -133.2 -410.0 -153.4 56.8
H25 0.024 2.846 -0.417 -0.154 2.771 -0.292 -341.5 286.9 5.2 20.0

Sum of the work: 1027.8 kJ/mol. Energy above the relaxed shape: 1078.8 kJ/mol

# C=CCC[C@@H](N)Cl

atom x y z x0 y0 z0 Fx Fy Fz work
C1 -1.951 -1.384 0.997 -1.950 -1.366 0.967 133.0 433.0 -363.8 9.4
C2 -1.712 -0.334 -0.050 -1.752 -0.401 0.071 -57.5 -450.7 666.0 56.5
C3 -0.990 0.869 0.290 -0.989 0.858 0.342 111.8 65.2 39.6 0.7
C4 0.349 0.856 -0.583 0.281 0.957 -0.501 -415.9 825.0 344.7 69.9
C5 1.270 -0.067 -0.194 1.278 -0.156 -0.257 199.8 -606.2 -116.3 31.4
N6 2.360 -0.016 -1.132 2.377 -0.070 -1.145 -52.2 -716.9 33.9 18.7
Cl7 1.770 -0.134 1.499 1.798 -0.098 1.520 17.2 59.0 87.7 2.2
H8 -2.577 -2.190 0.698 -2.501 -2.263 0.720 -12.8 -73.7 23.3 2.5
H9 -1.483 -1.263 2.005 -1.564 -1.278 1.974 -72.5 -13.6 -104.8 4.7
H10 -1.969 -0.430 -1.039 -2.144 -0.523 -0.935 -102.4 -60.6 -197.1 1.5
H11 -0.724 0.956 1.359 -0.734 0.913 1.400 -9.1 -40.1 -41.2 0.1
H12 -1.712 1.693 0.152 -1.615 1.722 0.111 84.9 22.6 -61.5 5.7
H13 0.749 1.925 -0.377 0.777 1.913 -0.321 -10.4 -125.3 -20.7 0.0
H14 0.029 0.997 -1.544 0.027 0.913 -1.562 -15.4 -89.2 -271.7 6.2
H15 0.703 -1.083 -0.274 0.813 -1.134 -0.336 141.4 120.9 -14.3 5.1
H16 2.906 0.720 -1.073 2.850 0.819 -1.062 258.5 485.8 55.6 17.1
H17 3.079 -0.817 -0.917 3.049 -0.806 -0.984 -198.4 164.9 -59.3 5.9

Sum of the work: 237.8 kJ/mol. Energy above the relaxed shape: 248.0 kJ/mol